# Computed reaction enthalpies from bond strengths (isolated molecules, 298.15 K, bond dissociation enthalpies in kcal/mol, ±0.6 kcal/mol)

C=CCC(C)OC(C)=O + OO (hydrogen peroxide) -> O (water) + C=CCC(CO)OC(C)=O: ΔH -61.2 kcal/mol
  broken: H-C in C=CCC(C)OC(C)=O 103.1, O-O in OO (hydrogen peroxide) 50.1
  formed: H-O in O (water) 118.6, C-O in C=CCC(CO)OC(C)=O 95.8

C=CCC(Cc1ccc(C)cc1)OC(C)=O + Cl (hydrogen chloride) -> C=CCC(Cl)OC(C)=O + Cc1ccc(C)cc1: ΔH 8.4 kcal/mol
  broken: C-C in C=CCC(Cc1ccc(C)cc1)OC(C)=O 78.5, Cl-H in Cl (hydrogen chloride) 103.0
  formed: C-Cl in C=CCC(Cl)OC(C)=O 83.9, C-H in Cc1ccc(C)cc1 89.2